Distorted molecules, computed forces (eV/Å, ±0.009) and positions (Å). Atoms in the order of the SMILES, hydrogens last

CC(C)/C=C\[C@@H](C)C=O

Energy above the relaxed shape: 11.423 eV

C1: force (4.595, -2.768, 5.488); at (-1.716, 0.517, 1.884)
C2: force (4.073, -3.831, -3.630); at (-1.281, -0.252, 0.750)
C3: force (7.459, -5.246, 5.300); at (-2.448, -1.208, 0.248)
C4: force (-37.618, -2.447, 13.646); at (-0.742, 0.610, -0.542)
C5: force (35.813, 5.540, -14.782); at (0.263, 0.679, -0.832)
C6: force (-0.472, 9.109, -10.972); at (1.697, 0.009, -0.487)
C7: force (-2.673, -9.052, 3.780); at (2.474, -0.191, -1.870)
C8: force (-2.002, -2.150, 1.000); at (2.338, 0.972, 0.264)
O9: force (7.485, 2.987, -1.455); at (3.415, 1.292, 0.077)
H10: force (-1.702, -1.360, -0.512); at (-0.907, 1.260, 2.287)
H11: force (-4.638, 3.040, -1.123); at (-2.542, 0.948, 1.610)
H12: force (1.214, 2.597, -2.075); at (-2.078, -0.328, 2.763)
H13: force (-3.863, 1.739, 0.540); at (-0.118, -0.982, 0.878)
H14: force (-6.040, 3.973, -2.808); at (-3.155, -0.694, -0.094)
H15: force (0.399, 1.935, -1.926); at (-2.759, -1.956, 1.138)
H16: force (-0.432, -0.161, -0.548); at (-1.956, -1.847, -0.470)
H17: force (1.673, -0.796, -0.455); at (-1.682, 1.227, -0.795)
H18: force (0.306, -2.353, 2.888); at (0.391, 1.562, -1.913)
H19: force (-3.268, -10.573, 5.376); at (1.352, -0.727, -0.131)
H20: force (1.096, 3.895, -2.370); at (2.726, 0.578, -2.421)
H21: force (1.128, 2.962, 1.490); at (1.910, -1.117, -2.517)
H22: force (0.178, 0.991, -0.999); at (3.309, -0.811, -1.455)
H23: force (-2.713, 1.968, 4.148); at (1.859, 1.271, 1.074)

Bond to hydrogen, length, relaxed length, force on H away from its neighbour:
C1–H10 1.170 1.089 -2.217
C1–H11 0.971 1.092 5.611
C1–H12 1.272 1.090 -3.505
C2–H13 1.379 1.092 -4.128
C3–H14 0.939 1.091 7.748
C3–H15 1.203 1.090 -2.730
C3–H16 1.080 1.089 0.263
C4–H17 1.153 1.087 -1.691
C5–H18 1.402 1.086 -3.682
C6–H19 0.887 1.093 12.197
C7–H20 0.979 1.089 4.675
C7–H21 1.263 1.089 -3.440
C7–H22 1.120 1.088 -0.786
C8–H23 0.987 1.107 5.315

CCN(C=O)CCF

Energy above the relaxed shape: 0.162 eV

C1: force (0.274, 0.162, -0.938); at (-0.722, -0.434, 2.158)
C2: force (0.696, -2.364, 0.271); at (-1.119, -0.023, 0.718)
N3: force (-0.108, 0.737, -0.016); at (-0.006, 0.519, -0.014)
C4: force (2.234, -1.411, -0.885); at (0.047, 1.852, -0.300)
O5: force (-0.938, 0.039, 0.472); at (0.972, 2.347, -0.943)
C6: force (0.509, 0.065, -1.170); at (1.027, -0.344, -0.518)
C7: force (0.236, -0.446, 0.817); at (0.780, -0.709, -1.987)
F8: force (-0.351, -0.042, -0.122); at (-0.354, -1.501, -2.060)
H9: force (-0.295, 0.278, 0.010); at (0.087, -1.180, 2.150)
H10: force (-0.431, -0.314, 0.282); at (-1.571, -0.846, 2.666)
H11: force (0.167, 0.135, 0.142); at (-0.394, 0.442, 2.701)
H12: force (-0.899, 0.826, 0.023); at (-1.892, 0.694, 0.740)
H13: force (0.199, 0.865, 0.506); at (-1.492, -0.927, 0.162)
H14: force (-1.006, 0.995, 0.381); at (-0.775, 2.369, 0.117)
H15: force (-0.148, 0.011, 0.186); at (1.986, 0.183, -0.499)
H16: force (-0.197, 0.083, 0.090); at (1.118, -1.256, 0.070)
H17: force (-0.251, 0.520, -0.122); at (0.652, 0.156, -2.607)
H18: force (0.311, -0.138, 0.071); at (1.594, -1.296, -2.395)

Bond to hydrogen, length, relaxed length, force on H away from its neighbour:
C1–H9 1.100 1.089 -0.405
C1–H10 1.072 1.089 0.596
C1–H11 1.082 1.089 0.231
C2–H12 1.055 1.090 1.221
C2–H13 1.125 1.091 -1.011
C4–H14 1.057 1.101 1.420
C6–H15 1.094 1.091 -0.121
C6–H16 1.089 1.088 -0.037
C7–H17 1.072 1.087 0.520
C7–H18 1.083 1.090 0.282